# Enthalpies of isomers (calculated, isolated molecules, 298.15 K, ±0.9 kJ/mol)

## C5H12N2

isomer: relative enthalpy (kJ/mol)
C/C(=C/N)N(C)C: 0
C/C(=C\N)N(C)C: 8

## C11H20ClNO4S

O=S(=O)(NC1CCC1)[C@@]1(Cl)COC[C@H](CCO)C1: 0
O=S(=O)(NC1CCC1)[C@@]1(Cl)COC[C@@H](CCO)C1: 7